**Tautomeric equilibria, calculated (gas phase, 298.15 K, machine-learned potential, ±0.03 eV)**

tautomer A: tautomer B | ΔH (A to B) (eV) | ΔG (A to B) (eV) | B at equilibrium (%)
- N#Cc1ccc(C(O)=CC(O)=CC(F)(F)F)cc1: N#Cc1ccc(C(O)=CC(=O)CC(F)(F)F)cc1 | -0.647 | -0.639 | >99
- N#Cc1ccc(C(=O)CC(O)=CC(F)(F)F)cc1: N#Cc1ccc(C(O)=CC(=O)CC(F)(F)F)cc1 | -0.534 | -0.534 | >99
- N#Cc1ccc(C(=O)C=C(O)CC(F)(F)F)cc1: N#Cc1ccc(C(O)=CC(=O)CC(F)(F)F)cc1 | -0.009 | -0.008 | 58
- N#Cc1ccc(C(=O)CC(=O)CC(F)(F)F)cc1: N#Cc1ccc(C(O)=CC(=O)CC(F)(F)F)cc1 | -0.159 | -0.133 | >99
- COC=CC=CC=C(O)O: COC=CC=CCC(=O)O | -0.883 | -0.863 | >99